Electron affinities of radicals (computed, isolated molecules, 298.15 K, machine-learned potential, ±0.5 kcal/mol)

radical	anion	electron affinity (kcal/mol)
CC(=C[S])c1ccc(N)cc1	CC(=C[S-])c1ccc(N)cc1	48.7
CC(=CS)c1ccc([NH])cc1	CC(=CS)c1ccc([NH-])cc1	43.9
[CH2]S(=O)C(C)=C[N+](=O)[O-]	[CH2-]S(=O)C(C)=C[N+](=O)[O-]	58.6